**Computed bonds broken and formed (isolated molecules, 298.15 K, bond dissociation enthalpies in kcal/mol, ±0.5 kcal/mol)**

CSCC(C)(C)C=O + Br -> CSCC(C)(C)Br + C=O; broken C-C in CSCC(C)(C)C=O 78.8, Br-H in Br 87.2; formed C-Br in CSCC(C)(C)Br 69.2, C-H in C=O 88.1; ΔH 166.0 - 157.3 = 8.7 kcal/mol

CC(C)C1COC1=O + ClCl -> CC(C)C1C(=O)OC1Cl + Cl; broken C-H in CC(C)C1COC1=O 101.3, Cl-Cl in ClCl 57.8; formed C-Cl in CC(C)C1C(=O)OC1Cl 86.5, H-Cl in Cl 103.0; ΔH 159.1 - 189.5 = -30.4 kcal/mol